Computed enthalpies of isomers (gas phase, 298.15 K)

C9H11ClS (±0.009 eV)

isomer: enthalpy above the lowest of these (eV)
Cl[C@H]1CC[C@@H](c2cccs2)C1: 0.023
Cl[C@H]1CC[C@H](c2cccs2)C1: 0.000

C13H11N3S (±0.03 eV)

CN(c1ccccc1)c1ccc2nsnc2c1: 0.088
c1ccc(CNc2cncc3sncc23)cc1: 0.045
c1cc2cc(CNc3ccsc3)ccc2nn1: 1.037
C(=N/c1ccccc1)/c1cnc2c(n1)SCC2: 0.417
Nc1ccc(-c2cc(-c3cccs3)[nH]n2)cc1: 0.000

C7H12FNO3 (±0.01 eV)

CO/C(CCF)=N/CCC(=O)O: 0.000
CO/C(CCF)=N\CCC(=O)O: 0.135

C7H11BO2 (±0.009 eV)

C=CCC(=C)/C=C/B(O)O: 0.000
C=CCC(=C)/C=C\B(O)O: 0.117